## Conformers (computed, gas phase, atoms numbered as in the SMILES, hydrogens last, ±0.1 kcal/mol)

### CSC[C@H](OC(C)=O)S(C)(=O)=O

| conformer | shape | ΔE (kcal/mol) |
| --- | --- | --- |
| 1 | C1-S2-C3-C4 -68°; S2-C3-C4-O5 -62°; C3-C4-O5-C6 111°; C4-O5-C6-C7 -170°; C3-C4-S9-C10 177° | 0.00 |
| 2 | C1-S2-C3-C4 92°; S2-C3-C4-O5 -61°; C3-C4-O5-C6 140°; C4-O5-C6-C7 -172°; C3-C4-S9-C10 179° | 1.19 |
| 3 | C1-S2-C3-C4 -177°; S2-C3-C4-O5 -67°; C3-C4-O5-C6 139°; C4-O5-C6-C7 -172°; C3-C4-S9-C10 178° | 2.01 |
| 4 | C1-S2-C3-C4 75°; S2-C3-C4-O5 9°; C3-C4-O5-C6 75°; C4-O5-C6-C7 -172°; C3-C4-S9-C10 -176° | 3.09 |
| 5 | C1-S2-C3-C4 91°; S2-C3-C4-O5 50°; C3-C4-O5-C6 139°; C4-O5-C6-C7 -177°; C3-C4-S9-C10 -161° | 3.61 |

### OB(O)/C=C/C=N/C(F)F

| conformer | shape | ΔE (kcal/mol) |
| --- | --- | --- |
| 1 | H11-O1-B2-O3 0°; O1-B2-O3-H12 180°; O1-B2-C4-C5 1°; C4-C5-C6-N7 -179°; C6-N7-C8-F9 -129° | 0.00 |
| 2 | H11-O1-B2-O3 0°; O1-B2-O3-H12 0°; O1-B2-C4-C5 1°; C4-C5-C6-N7 -180°; C6-N7-C8-F9 -128° | 1.98 |
| 3 | H11-O1-B2-O3 180°; O1-B2-O3-H12 0°; O1-B2-C4-C5 177°; C4-C5-C6-N7 -1°; C6-N7-C8-F9 -129° | 2.02 |
| 4 | H11-O1-B2-O3 0°; O1-B2-O3-H12 0°; O1-B2-C4-C5 179°; C4-C5-C6-N7 0°; C6-N7-C8-F9 122° | 5.05 |

### OB(O)/C=C/C=N\C(F)F

| conformer | shape | ΔE (kcal/mol) |
| --- | --- | --- |
| 1 | H11-O1-B2-O3 1°; O1-B2-O3-H12 -179°; O1-B2-C4-C5 3°; C4-C5-C6-N7 179°; C6-N7-C8-F9 65° | 0.00 |
| 2 | H11-O1-B2-O3 0°; O1-B2-O3-H12 180°; O1-B2-C4-C5 -179°; C4-C5-C6-N7 -179°; C6-N7-C8-F9 -60° | 0.52 |
| 3 | H11-O1-B2-O3 -180°; O1-B2-O3-H12 0°; O1-B2-C4-C5 -177°; C4-C5-C6-N7 -179°; C6-N7-C8-F9 -60° | 0.84 |

### OB(O)/C=C\C=N/C(F)F

| conformer | shape | ΔE (kcal/mol) |
| --- | --- | --- |
| 1 | H11-O1-B2-O3 0°; O1-B2-O3-H12 180°; O1-B2-C4-C5 5°; C4-C5-C6-N7 178°; C6-N7-C8-F9 -176° | 0.00 |
| 2 | H11-O1-B2-O3 -174°; O1-B2-O3-H12 0°; O1-B2-C4-C5 43°; C4-C5-C6-N7 -171°; C6-N7-C8-F9 176° | 0.74 |
| 3 | H11-O1-B2-O3 0°; O1-B2-O3-H12 0°; O1-B2-C4-C5 4°; C4-C5-C6-N7 177°; C6-N7-C8-F9 -176° | 2.06 |

### C[C@H](CCCO)OC(=O)CC(C)(C)C

| conformer | shape | ΔE (kcal/mol) |
| --- | --- | --- |
| 1 | C1-C2-C3-C4 86°; C2-C3-C4-C5 86°; C3-C4-C5-O6 -63°; C4-C5-O6-H25 74°; C1-C2-O7-C8 -159°; hydrogen bond O6-H···O9 1.96 Å | 0.00 |
| 2 | C1-C2-C3-C4 164°; C2-C3-C4-C5 55°; C3-C4-C5-O6 55°; C4-C5-O6-H25 -70°; C1-C2-O7-C8 -86° | 0.60 |
| 3 | C1-C2-C3-C4 178°; C2-C3-C4-C5 -179°; C3-C4-C5-O6 179°; C4-C5-O6-H25 60°; C1-C2-O7-C8 -80° | 1.83 |
| 4 | C1-C2-C3-C4 -56°; C2-C3-C4-C5 -173°; C3-C4-C5-O6 65°; C4-C5-O6-H25 -72°; C1-C2-O7-C8 -155° | 1.93 |
| 5 | C1-C2-C3-C4 62°; C2-C3-C4-C5 56°; C3-C4-C5-O6 56°; C4-C5-O6-H25 -178°; C1-C2-O7-C8 -82° | 2.27 |

### Nc1ccc(C=C=CCc2ccco2)cc1

| conformer | shape | ΔE (kcal/mol) |
| --- | --- | --- |
| 1 | H17-N1-C2-C3 27°; C4-C5-C6-C7 -176°; C7-C8-C9-C10 114°; C8-C9-C10-C11 -106° | 0.00 |
| 2 | H17-N1-C2-C3 -156°; C4-C5-C6-C7 175°; C7-C8-C9-C10 -112°; C8-C9-C10-C11 108° | 0.01 |
| 3 | H17-N1-C2-C3 27°; C4-C5-C6-C7 9°; C7-C8-C9-C10 64°; C8-C9-C10-C11 -106° | 0.94 |
| 4 | H17-N1-C2-C3 -26°; C4-C5-C6-C7 177°; C7-C8-C9-C10 -122°; C8-C9-C10-C11 67° | 1.15 |